Bond strengths of SCN=CCBr (calculated, gas phase, 298.15 K, machine-learned potential, ±0.4 kcal/mol)

{"bond": "C-H", "radicals_formed": "SCN=[C]CBr + hydrogen atom, [H]", "bond_dissociation_enthalpy_kcal_per_mol": 99.7}
{"bond": "C-C", "radicals_formed": "[CH]=NCS + [CH2]Br", "bond_dissociation_enthalpy_kcal_per_mol": 89.9}
{"bond": "C-H", "radicals_formed": "SCN=C[CH]Br + hydrogen atom, [H]", "bond_dissociation_enthalpy_kcal_per_mol": 88.3}
{"bond": "S-H", "radicals_formed": "[S]CN=CCBr + hydrogen atom, [H]", "bond_dissociation_enthalpy_kcal_per_mol": 87.5}
{"bond": "C-H", "radicals_formed": "S[CH]N=CCBr + hydrogen atom, [H]", "bond_dissociation_enthalpy_kcal_per_mol": 80.8}
{"bond": "C-N", "radicals_formed": "[CH2]S + [N]=CCBr", "bond_dissociation_enthalpy_kcal_per_mol": 69.9}
{"bond": "C-S", "radicals_formed": "sulfanyl radical, [SH] + [CH2]N=CCBr", "bond_dissociation_enthalpy_kcal_per_mol": 61.3}
{"bond": "C-Br", "radicals_formed": "[CH2]C=NCS + bromine atom, [Br]", "bond_dissociation_enthalpy_kcal_per_mol": 58.2}